Relaxed molecules, calculated positions (pm). Atoms in no particular order

atom,x (pm),y (pm),z (pm)
H1,225.4,194.3,-171.7
H2,-168.9,27.5,152.1
C3,-182.3,-78.4,132.7
H4,204.5,232.1,-1.5
Cl5,-207.2,-161.2,288.5
O6,-70.5,132.0,-79.7
H7,103.8,315.3,-121.9
O8,106.2,-7.4,-72.8
H9,-21.2,-146.6,-159.0
H10,97.2,-290.8,89.4
C11,152.1,221.7,-96.4
C12,14.6,-117.5,-61.0
C13,48.7,113.9,-83.1
H14,-272.4,-91.1,73.3
C15,-65.8,-131.9,61.2
C16,36.2,-211.8,50.1

Bonds of each atom but hydrogen, with their lengths:
C3: H2 108.5, Cl5 178.2, H14 108.7, C15 146.8
Cl5: C3 178.2
O6: C13 120.6
O8: C12 143.7, C13 134.6
C11: H1 108.6, H4 108.9, H7 108.4, C13 150.0
C12: O8 143.7, H9 108.3, C15 147.0, C16 147.3
C13: O6 120.6, O8 134.6, C11 150.0
C15: C3 146.8, C12 147.0, C16 130.0
C16: H10 107.3, C12 147.3, C15 130.0

Double bonds: O6=C13, C15=C16

SMILES: CC(=O)O[C@H]1C=C1CCl

Atoms in the order of the SMILES: C11, C13, O6, O8, C12, C16, C15, C3, Cl5

atom,x (pm),y (pm),z (pm)
H1,142.0,-143.7,17.9
C2,-5.1,132.2,5.9
H3,-80.7,208.1,-3.6
N4,109.7,-48.4,17.0
H5,-226.1,-48.2,-42.3
C6,-16.6,-4.6,-3.1
O7,-113.8,-215.8,-31.7
N8,193.9,52.6,37.0
N9,124.7,163.5,30.5
C10,-128.0,-95.5,-27.6

Bonds of each atom but hydrogen, with their lengths:
C2: H3 107.5, C6 137.6, N9 135.8
N4: H1 100.6, C6 135.2, N8 133.0
C6: C2 137.6, N4 135.2, C10 145.9
O7: C10 121.2
N8: N4 133.0, N9 130.9
N9: C2 135.8, N8 130.9
C10: H5 109.9, C6 145.9, O7 121.2

Double bond: O7=C10
Aromatic bonds: C2:C6, C2:N9, N4:C6, N4:N8, N8:N9

SMILES: O=Cc1cnn[nH]1

Atoms in the order of the SMILES: O7, C10, C6, C2, N9, N8, N4

atom,x (pm),y (pm),z (pm)
H1,10.4,-268.5,-86.8
H2,-153.8,170.5,-95.0
C3,-17.5,-70.8,290.0
N4,4.5,97.3,116.4
O5,108.7,-101.3,89.2
H6,136.6,94.8,-40.6
C7,6.6,-89.3,-194.9
H8,-55.7,12.5,348.6
H9,-23.7,160.4,-216.9
C10,-22.5,-235.4,-185.2
O11,-88.0,-16.3,-129.7
C12,72.8,291.3,-4.2
O13,100.7,-38.9,-249.9
C14,38.7,-28.5,156.9
C15,-59.9,122.7,-121.5
H16,-57.6,152.5,172.8
H17,33.4,-288.3,-261.7
H18,-129.0,-254.5,-194.6
H19,-98.4,-141.5,272.1
N20,88.2,405.6,2.1
H21,60.4,-122.0,345.6
C22,45.3,147.4,-12.9

Bonds of each atom but hydrogen, with their lengths:
C3: H8 108.8, C14 150.5, H19 108.9, H21 108.5
N4: C14 136.5, H16 100.4, C22 144.5
O5: C14 121.6
C7: C10 149.3, O11 136.1, O13 120.1
C10: H1 108.9, C7 149.3, H17 108.5, H18 108.6
O11: C7 136.1, C15 142.0
C12: N20 115.5, C22 146.8
O13: C7 120.1
C14: C3 150.5, N4 136.5, O5 121.6
C15: H2 108.6, H9 108.8, O11 142.0, C22 153.2
N20: C12 115.5
C22: N4 144.5, H6 108.9, C12 146.8, C15 153.2

Double bonds: O5=C14, C7=O13
Triple bond: C12#N20

C22 [C@H]: H6, C12, C15 anticlockwise seen from N4

SMILES: CC(=O)N[C@H](C#N)COC(C)=O

Atoms in the order of the SMILES: C3, C14, O5, N4, C22, C12, N20, C15, O11, C7, C10, O13

atom,x (pm),y (pm),z (pm)
H1,-51.3,92.0,-160.1
H2,-107.6,-123.8,172.5
H3,36.4,-154.1,-90.1
H4,32.8,184.3,48.4
C5,270.9,64.0,-34.3
H6,120.2,-107.1,58.8
C7,201.9,-50.6,-231.3
N8,156.3,16.4,-110.6
H9,263.7,-138.9,-209.2
H10,340.3,-17.9,-10.2
C11,-56.9,7.4,11.4
C12,-155.2,-85.4,82.2
H13,-418.5,56.9,260.8
N14,-21.0,115.8,100.0
H15,237.9,108.6,59.1
H16,-105.4,162.0,131.6
H17,-343.0,18.1,33.0
H18,261.5,18.5,-290.8
H19,116.4,-82.3,-290.7
H20,-267.2,-26.6,326.5
C21,-325.2,6.0,241.2
O22,-121.8,52.0,-107.6
H23,-175.3,-169.1,15.1
C24,-283.5,-16.5,116.6
C25,68.7,-68.9,-30.0
H26,324.8,138.8,-92.2

Bonds of each atom but hydrogen, with their lengths:
C5: N8 145.7, H10 110.0, H15 108.6, H26 108.9
C7: N8 145.4, H9 110.0, H18 108.9, H19 108.8
N8: C5 145.7, C7 145.4, C25 146.4
C11: C12 152.6, N14 144.5, O22 142.7, C25 152.7
C12: H2 109.1, C11 152.6, H23 109.1, C24 149.6
N14: H4 101.2, C11 144.5, H16 101.3
C21: H13 108.1, H20 108.2, C24 133.3
O22: H1 96.6, C11 142.7
C24: C12 149.6, H17 108.3, C21 133.3
C25: H3 109.2, H6 109.5, N8 146.4, C11 152.7

Double bond: C21=C24

SMILES: C=CC[C@](N)(O)CN(C)C

Atoms in the order of the SMILES: C21, C24, C12, C11, N14, O22, C25, N8, C7, C5

atom,x (pm),y (pm),z (pm)
H1,-50.7,275.4,-249.3
N2,-148.1,-82.1,141.2
H3,58.6,161.9,-328.4
C4,-238.3,-175.1,74.8
O5,-13.0,-96.2,-286.5
N6,49.1,-212.8,-98.7
C7,-33.7,2.6,-63.7
H8,-135.0,39.8,-79.8
H9,277.2,30.1,16.1
C10,50.0,233.5,-246.7
H11,45.9,-14.3,140.9
H12,112.8,356.8,48.9
H13,-251.3,-147.5,-29.7
C14,-20.5,-67.3,72.4
H15,278.6,19.0,-160.1
H16,-335.6,-170.0,123.2
H17,82.0,-295.1,-146.6
H18,-203.1,-279.2,79.6
C19,46.1,-201.7,38.7
H20,-53.7,299.5,59.3
H21,-90.0,-219.0,294.7
C22,258.3,85.6,-76.0
O23,84.9,-285.5,116.4
C24,-131.8,-118.6,281.3
H25,120.5,314.9,-264.3
H26,-229.1,-114.1,329.8
H27,72.5,222.2,154.9
H28,330.3,167.3,-80.6
Si29,83.7,151.1,-83.6
C30,50.6,267.6,58.3
H31,-65.8,-46.9,330.0
C32,-1.9,-102.4,-166.3

Bonds of each atom but hydrogen, with their lengths:
N2: C4 145.6, C14 145.7, C24 145.7
C4: N2 145.6, H13 108.9, H16 108.8, H18 110.0
O5: C32 120.9
N6: H17 100.7, C19 137.9, C32 139.1
C7: H8 109.1, C14 153.6, Si29 190.3, C32 150.2
C10: H1 109.1, H3 109.0, H25 109.1, Si29 185.8
C14: N2 145.7, C7 153.6, H11 109.1, C19 153.7
C19: N6 137.9, C14 153.7, O23 120.7
C22: H9 109.2, H15 109.2, H28 109.0, Si29 186.6
O23: C19 120.7
C24: N2 145.7, H21 109.6, H26 108.8, H31 108.9
Si29: C7 190.3, C10 185.8, C22 186.6, C30 186.6
C30: H12 109.2, H20 109.1, H27 109.0, Si29 186.6
C32: O5 120.9, N6 139.1, C7 150.2

Double bonds: O5=C32, C19=O23

SMILES: CN(C)[C@H]1C(=O)NC(=O)[C@@H]1[Si](C)(C)C

Atoms in the order of the SMILES: C4, N2, C24, C14, C19, O23, N6, C32, O5, C7, Si29, C30, C10, C22

atom,x (pm),y (pm),z (pm)
C1,-89.6,252.5,67.4
C2,-40.5,-186.1,-110.0
C3,-61.4,34.2,200.6
C4,-15.2,129.5,94.5
C5,-272.1,373.2,57.5
C6,218.9,-230.6,-19.6
H7,-181.5,555.9,-16.3
H8,-152.1,59.7,253.1
H9,47.6,404.7,-4.6
C10,9.7,-109.1,-4.7
H11,-141.3,-168.7,-145.0
H12,-1.3,-344.6,-251.3
C13,165.5,-305.1,-123.8
H14,-175.9,1.3,15.7
H15,91.4,138.6,79.3
O16,198.1,-473.8,-277.1
H17,319.7,-250.0,13.4
H18,181.7,-75.1,120.8
C19,-171.9,453.6,15.3
C20,-52.3,374.7,21.4
C21,36.6,-284.5,-170.2
C22,-75.7,-4.7,55.9
H23,-377.8,386.8,70.2
H24,13.7,-17.0,258.7
C25,140.2,-133.0,39.4
N26,248.0,-408.8,-186.4
O27,361.7,-423.9,-144.2
O28,-223.9,249.8,90.1

Bonds of each atom but hydrogen, with their lengths:
C1: C4 146.3, C20 135.8, O28 136.2
C2: C10 139.8, H11 108.1, C21 138.7
C3: C4 149.9, H8 107.9, C22 150.5, H24 107.9
C4: C1 146.3, C3 149.9, H15 108.1, C22 152.2
C5: C19 135.2, H23 107.3, O28 136.4
C6: C13 138.8, H17 107.8, C25 138.6
C10: C2 139.8, C22 147.9, C25 139.8
C13: C6 138.8, C21 138.5, N26 146.6
O16: N26 122.2
C19: C5 135.2, H7 107.5, C20 143.4
C20: C1 135.8, H9 107.5, C19 143.4
C21: C2 138.7, H12 107.8, C13 138.5
C22: C3 150.5, C4 152.2, C10 147.9, H14 108.1
C25: C6 138.6, C10 139.8, H18 108.2
N26: C13 146.6, O16 122.2, O27 122.2
O27: N26 122.2
O28: C1 136.2, C5 136.4

Double bond: N26=O27
Aromatic bonds: C1:C20, C1:O28, C2:C10, C2:C21, C5:C19, C5:O28, C6:C13, C6:C25, C10:C25, C13:C21, C19:C20

SMILES: O=[N+]([O-])c1ccc([C@H]2C[C@@H]2c2ccco2)cc1

Atoms in the order of the SMILES: O27, N26, O16, C13, C6, C25, C10, C22, C3, C4, C1, C20, C19, C5, O28, C2, C21

atom,x (pm),y (pm),z (pm)
C1,21.3,-55.8,-133.3
C2,-149.0,94.8,-440.1
C3,-176.5,-116.7,-280.4
C4,98.3,-102.5,102.9
H5,106.2,274.1,184.5
C6,134.6,-59.3,229.7
O7,-209.2,5.8,-82.9
H8,289.4,126.6,405.8
H9,78.2,-143.1,-165.1
H10,142.2,222.0,419.8
H11,144.9,54.4,475.2
C12,138.3,76.6,261.5
H13,43.0,198.0,-41.2
H14,-121.6,-201.4,-321.4
C15,180.7,122.4,398.2
C16,-162.3,-0.8,-367.8
H17,160.1,-132.3,305.5
O18,-139.8,-213.5,-64.2
H19,-233.4,-223.9,-44.8
H20,-138.4,179.0,-503.7
C21,65.0,-10.5,3.2
H22,-167.9,36.2,-1.2
H23,37.4,23.9,-205.9
C24,-126.9,-93.4,-137.5
C25,104.3,168.1,162.3
C26,68.4,125.2,34.7
H27,94.5,-208.2,80.6
H28,-281.7,-145.2,-274.4

Bonds of each atom but hydrogen, with their lengths:
C1: H9 109.0, C21 150.3, H23 109.0, C24 153.0
C2: C16 120.6, H20 106.1
C3: H14 108.9, C16 145.9, C24 153.0, H28 109.2
C4: C6 138.8, C21 139.7, H27 108.1
C6: C4 138.8, C12 139.6, H17 108.3
O7: H22 96.5, C24 140.0
C12: C6 139.6, C15 150.3, C25 139.2
C15: H8 109.0, H10 108.9, H11 108.8, C12 150.3
C16: C2 120.6, C3 145.9
O18: H19 96.2, C24 141.3
C21: C1 150.3, C4 139.7, C26 139.3
C24: C1 153.0, C3 153.0, O7 140.0, O18 141.3
C25: H5 108.3, C12 139.2, C26 139.3
C26: H13 108.2, C21 139.3, C25 139.3

Triple bond: C2#C16
Aromatic bonds: C4:C6, C4:C21, C6:C12, C12:C25, C21:C26, C25:C26

SMILES: C#CCC(O)(O)Cc1ccc(C)cc1

Atoms in the order of the SMILES: C2, C16, C3, C24, O7, O18, C1, C21, C4, C6, C12, C15, C25, C26

atom,x (pm),y (pm),z (pm)
H1,30.4,165.5,-172.0
C2,167.1,-52.3,-132.8
H3,-226.6,-23.9,283.8
H4,144.9,216.8,-71.1
C5,-171.1,-67.4,202.0
C6,-128.3,6.9,100.2
N7,58.6,164.2,-74.6
H8,-147.9,113.4,98.2
O9,201.0,-11.1,-241.0
H10,-107.6,-36.4,-107.9
H11,135.9,26.5,60.8
H12,-152.0,-173.9,206.0
H13,-31.9,-153.9,-0.7
H14,194.9,-154.3,-100.1
C15,-50.2,-47.3,-15.3
C16,82.8,27.0,-35.0

Bonds of each atom but hydrogen, with their lengths:
C2: O9 120.6, H14 110.7, C16 151.5
C5: H3 108.0, C6 133.1, H12 108.3
C6: C5 133.1, H8 108.3, C15 149.6
N7: H1 101.4, H4 101.1, C16 144.8
O9: C2 120.6
C15: C6 149.6, H10 109.5, H13 109.1, C16 153.6
C16: C2 151.5, N7 144.8, H11 109.5, C15 153.6

Double bonds: C2=O9, C5=C6

C16 [C@H]: H11, N7, C2 anticlockwise seen from C15

SMILES: C=CC[C@H](N)C=O

Atoms in the order of the SMILES: C5, C6, C15, C16, N7, C2, O9